## Computed geometry (gas phase, Å, at the energy minimum)

17
C5H6F3NO2
H -1.8990 0.4939 3.0155
C 0.4595 0.1232 -1.2506
H -1.4074 2.1499 2.9801
C -0.4136 -0.6968 -0.3504
O -0.2804 2.0370 0.7992
H 0.5445 1.1271 -0.8425
C -1.0030 -0.2557 0.7700
C 1.8453 -0.4441 -1.4095
H -1.6210 -0.9643 1.3048
F 1.8216 -1.6588 -2.0131
H -0.0698 -2.2262 -1.4435
C -0.8774 1.1074 1.3225
O -0.6591 -1.9763 -0.7271
H 0.0183 0.1761 -2.2471
F 2.6018 0.3434 -2.1716
N -1.5277 1.2729 2.5080
F 2.4674 -0.6087 -0.2446
SMILES: NC(=O)/C=C(/O)CC(F)(F)F

17
C5H7F2NO2
H -2.8950 0.6455 -2.3954
F 2.2644 0.8572 1.6674
O -1.7473 0.9042 -0.2319
O 1.8436 -1.3917 -0.2214
F 0.5950 1.2079 3.0338
C 0.2841 -0.3586 1.3211
C -0.0349 -0.4608 -1.1886
H 0.3673 -0.8015 -2.1329
C 0.8990 0.9511 1.7396
C 0.6734 -0.7227 -0.0794
H -0.7932 -0.2546 1.3964
H 2.3468 -1.3248 0.5942
H 0.5829 1.7932 1.1293
H 0.6326 -1.1299 2.0109
C -1.3115 0.2717 -1.1846
N -1.9797 0.2348 -2.3724
H -1.7274 -0.4211 -3.0861
SMILES: NC(=O)/C=C(/O)CC(F)F

17
C5H7F2NO2
H 1.2861 1.3004 2.3418
F -0.6212 1.7851 2.0655
C -0.4798 -0.3695 -0.7625
H 0.1291 2.1666 -0.3534
C 0.5417 0.0941 -0.0078
N -1.7139 -2.2135 -1.6742
C 0.8125 1.5445 0.2200
O 0.0877 -2.6333 -0.3908
H 1.8369 1.7653 -0.0805
H 1.1308 -1.6258 0.3973
H -1.9020 -3.1973 -1.7281
F 1.0190 3.2121 1.8489
H -2.3893 -1.5625 -2.0233
C 0.6756 1.9085 1.6787
O 1.4089 -0.6978 0.6187
H -1.1520 0.3290 -1.2342
C -0.6702 -1.8061 -0.9161
SMILES: NC(=O)/C=C(\O)CC(F)F